Electron affinities of radicals (computed, isolated molecules, 298.15 K, ±0.02 eV)

radical                    anion                       electron affinity (eV)
C=CCN(C)C(=O)[CH]C(C)C     C=CCN(C)C(=O)[CH-]C(C)C     1.626
C=CCN(C)C(=O)[CH]C(C)(C)C  C=CCN(C)C(=O)[CH-]C(C)(C)C  1.711
C=CCN(C)C(=O)[CH]C(=O)OC   C=CCN(C)C(=O)[CH-]C(=O)OC   2.585
C=CCN(C)C(=O)[CH]C(F)(F)F  C=CCN(C)C(=O)[CH-]C(F)(F)F  2.591